## Bonds broken and formed (calculated, isolated molecules, 298.15 K, bond dissociation enthalpies in kcal/mol, machine-learned potential, ±0.5 kcal/mol)

CC(C)(CF)C(N)=O + hydrogen sulfide (S) -> FCS + CC(C)C(N)=O; broken C-C in CC(C)(CF)C(N)=O 83.9, S-H in hydrogen sulfide (S) 90.9; formed C-S in FCS 75.8, C-H in CC(C)C(N)=O 91.2; ΔH 174.8 - 167.0 = 7.8 kcal/mol

CC(C)(CF)[N+](=O)[O-] + hydrogen fluoride (F) -> FCF + CC(C)[N+](=O)[O-]; broken C-C in CC(C)(CF)[N+](=O)[O-] 84.2, F-H in hydrogen fluoride (F) 136.3; formed C-F in FCF 119.6, C-H in CC(C)[N+](=O)[O-] 93.1; ΔH 220.5 - 212.7 = 7.8 kcal/mol